**Conformers, computed (gas phase, atoms numbered as in the SMILES, hydrogens last, from a machine-learned potential, ±0.1 kcal/mol)**

C=C[C@H](S/C=C/[N+](=O)[O-])C(F)F:

| conformer | shape | ΔE (kcal/mol) |
| --- | --- | --- |
| 1 | C1-C2-C3-S4 -114°; C2-C3-S4-C5 68°; C3-S4-C5-C6 169°; C5-C6-N7-O8 -180°; C2-C3-C10-F11 -60° | 0.00 |
| 2 | C1-C2-C3-S4 113°; C2-C3-S4-C5 -53°; C3-S4-C5-C6 -169°; C5-C6-N7-O8 0°; C2-C3-C10-F11 71° | 0.03 |
| 3 | C1-C2-C3-S4 116°; C2-C3-S4-C5 -55°; C3-S4-C5-C6 -169°; C5-C6-N7-O8 0°; C2-C3-C10-F11 -58° | 0.34 |
| 4 | C1-C2-C3-S4 -108°; C2-C3-S4-C5 -53°; C3-S4-C5-C6 171°; C5-C6-N7-O8 -179°; C2-C3-C10-F11 -62° | 0.58 |
| 5 | C1-C2-C3-S4 -116°; C2-C3-S4-C5 165°; C3-S4-C5-C6 171°; C5-C6-N7-O8 179°; C2-C3-C10-F11 -178° | 0.58 |

C=C[C@H](S/C=C/[N+](=O)[O-])S(C)(=O)=O:

| conformer | shape | ΔE (kcal/mol) |
| --- | --- | --- |
| 1 | C1-C2-C3-S4 0°; C2-C3-S4-C5 163°; C3-S4-C5-C6 176°; C5-C6-N7-O8 178°; C2-C3-S10-C11 65° | 0.00 |
| 2 | C1-C2-C3-S4 -122°; C2-C3-S4-C5 164°; C3-S4-C5-C6 171°; C5-C6-N7-O8 -2°; C2-C3-S10-C11 -66° | 0.56 |
| 3 | C1-C2-C3-S4 -123°; C2-C3-S4-C5 -54°; C3-S4-C5-C6 162°; C5-C6-N7-O8 3°; C2-C3-S10-C11 179° | 0.62 |
| 4 | C1-C2-C3-S4 -115°; C2-C3-S4-C5 -50°; C3-S4-C5-C6 159°; C5-C6-N7-O8 -177°; C2-C3-S10-C11 -57° | 0.81 |
| 5 | C1-C2-C3-S4 -138°; C2-C3-S4-C5 166°; C3-S4-C5-C6 179°; C5-C6-N7-O8 -3°; C2-C3-S10-C11 58° | 0.90 |

C=C[C@H](S/C=C\[N+](=O)[O-])[N+](=O)[O-]:

| conformer | shape | ΔE (kcal/mol) |
| --- | --- | --- |
| 1 | C1-C2-C3-S4 -118°; C2-C3-S4-C5 174°; C3-S4-C5-C6 -180°; C5-C6-N7-O8 -179°; C2-C3-N10-O11 37° | 0.00 |
| 2 | C1-C2-C3-S4 -20°; C2-C3-S4-C5 -58°; C3-S4-C5-C6 179°; C5-C6-N7-O8 -180°; C2-C3-N10-O11 40° | 0.57 |
| 3 | C1-C2-C3-S4 -113°; C2-C3-S4-C5 -59°; C3-S4-C5-C6 176°; C5-C6-N7-O8 2°; C2-C3-N10-O11 43° | 0.59 |
| 4 | C1-C2-C3-S4 -28°; C2-C3-S4-C5 166°; C3-S4-C5-C6 -180°; C5-C6-N7-O8 0°; C2-C3-N10-O11 -148° | 1.21 |
| 5 | C1-C2-C3-S4 112°; C2-C3-S4-C5 165°; C3-S4-C5-C6 -180°; C5-C6-N7-O8 1°; C2-C3-N10-O11 -117° | 1.70 |